**Calculated conformers of NC(=O)CC(=S)C1CCC1 (isolated molecules, atoms numbered as in the SMILES, hydrogens last, ±0.1 kcal/mol)**

{"conformer": "1", "shape": "H11-N1-C2-O3 -11°; N1-C2-C4-C5 -85°; C2-C4-C5-S6 93°; C4-C5-C7-C8 -72°", "delta_e_kcal_per_mol": 0.00}
{"conformer": "2", "shape": "H11-N1-C2-O3 -11°; N1-C2-C4-C5 -72°; C2-C4-C5-S6 84°; C4-C5-C7-C8 172°", "delta_e_kcal_per_mol": 0.14}
{"conformer": "3", "shape": "H11-N1-C2-O3 -170°; N1-C2-C4-C5 -68°; C2-C4-C5-S6 87°; C4-C5-C7-C8 172°", "delta_e_kcal_per_mol": 0.15}
{"conformer": "4", "shape": "H11-N1-C2-O3 12°; N1-C2-C4-C5 73°; C2-C4-C5-S6 -80°; C4-C5-C7-C8 58°", "delta_e_kcal_per_mol": 0.90}
{"conformer": "5", "shape": "H11-N1-C2-O3 -170°; N1-C2-C4-C5 -73°; C2-C4-C5-S6 99°; C4-C5-C7-C8 89°", "delta_e_kcal_per_mol": 1.47}